## Reaction thermochemistry (computed, gas phase, 298.15 K, ±0.5 kcal/mol)

reaction: type, reaction enthalpy (kcal/mol), Gibbs energy of reaction (kcal/mol)
- CP(C)C=CS + ClCl (chlorine) ⇌ CP(C=CS)CCl + Cl (hydrogen chloride): chlorination of a saturated carbon, -25.9, -25.4
- CP(C)C=CS + O (water) ⇌ CP(C)CC(O)S: addition of water to the C=C bond, -9.5, 1.5